Bond lengths and angles of COc1cnc2c(n1)[C@@H](OC(=O)[C@@]1(O)CNCO1)CSC2 (calculated, gas phase, atoms numbered as in the SMILES, hydrogens last)

bond: length (Å)
C1-O2: 1.429
O2-C3: 1.339
C3:C4: 1.409
C4:N5: 1.315
N5:C6: 1.350
C6:C7: 1.385
C7:N8: 1.346
C7-C9: 1.513
C9-O10: 1.439
O10-C11: 1.335
C11=O12: 1.203
C11-C13: 1.527
C13-O14: 1.389
C13-C15: 1.533
C15-N16: 1.461
N16-C17: 1.436
C17-O18: 1.446
C9-C19: 1.512
C19-S20: 1.799
S20-C21: 1.801
N8:C3: 1.311
O18-C13: 1.412
C21-C6: 1.503
C1-H22: 1.087
C1-H23: 1.084
C1-H24: 1.088
C4-H25: 1.081
C9-H26: 1.089
O14-H27: 0.965
C15-H28: 1.085
C15-H29: 1.088
N16-H30: 1.013
C17-H31: 1.091
C17-H32: 1.086
C19-H33: 1.088
C19-H34: 1.091
C21-H35: 1.088
C21-H36: 1.092

angle: value (degrees)
C1-O2-C3: 115.7
O2-C3-C4: 117.4
O2-C3-N8: 120.7
C4-C3-N8: 121.8
C3-C4-N5: 120.7
C4-N5-C6: 118.1
N5-C6-C7: 120.4
N5-C6-C21: 115.1
C7-C6-C21: 124.4
C6-C7-N8: 121.5
C6-C7-C9: 123.9
N8-C7-C9: 114.6
C7-N8-C3: 117.3
C7-C9-O10: 107.8